## Bonds broken and formed, calculated (isolated molecules, 298.15 K, bond dissociation enthalpies in kcal/mol, machine-learned potential, ±0.5 kcal/mol)

O=C(O)CC(O)CO + Cl (hydrogen chloride) -> O=C(O)CC(Cl)CO + O (water); broken C-O in O=C(O)CC(O)CO 98.0, Cl-H in Cl (hydrogen chloride) 103.0; formed C-Cl in O=C(O)CC(Cl)CO 83.8, O-H in O (water) 118.6; ΔH 201.0 - 202.4 = -1.4 kcal/mol

CC1NC(=O)NC1=O + ClCl (chlorine) -> O=C1NC(=O)C(CCl)N1 + Cl (hydrogen chloride); broken C-H in CC1NC(=O)NC1=O 102.9, Cl-Cl in ClCl (chlorine) 57.8; formed C-Cl in O=C1NC(=O)C(CCl)N1 84.8, H-Cl in Cl (hydrogen chloride) 103.0; ΔH 160.7 - 187.8 = -27.1 kcal/mol